Enthalpies of isomers (calculated, isolated molecules, 298.15 K)

C11H17NO2 (±0.2 kcal/mol)

isomer,enthalpy above the lowest of these (kcal/mol)
C=C[C@@H](OC/C=C/C(N)=O)C1CCC1,0.0
C=C[C@@H](OC/C=C\C(N)=O)C1CCC1,1.6

C11H13NO2 (±0.6 kcal/mol)

isomer,enthalpy above the lowest of these (kcal/mol)
N#CCCC(O)(O)Cc1ccccc1,0.0
Cc1ccc(C[C@@](O)(C#N)CO)cc1,10.4
Cc1ccc([C@@](O)(C#N)CCO)cc1,12.1
CCC[C@@](O)(C#N)Oc1ccccc1,17.5
CC[C@@](O)(C#N)COc1ccccc1,19.7
N#C[C@@](O)(Cc1ccco1)C1CCC1,43.2
C#CC[C@@](N)(O)COc1ccccc1,48.6
C#CC[C@@](N)(O)c1ccc(OC)cc1,49.2

C8H13N5O3 (±0.3 kcal/mol)

isomer,enthalpy above the lowest of these (kcal/mol)
CO/N=C(/[C@@H](C)N)n1ncnc1C(=O)OC,0.0
CO/N=C(\[C@@H](C)N)n1ncnc1C(=O)OC,1.5

C12H8ClNO2 (±0.3 kcal/mol)

isomer,enthalpy above the lowest of these (kcal/mol)
C#C[C@@H]1C(=O)NC(=O)[C@H]1c1ccc(Cl)cc1,0.0
C#C[C@@H]1C(=O)NC(=O)[C@@H]1c1ccc(Cl)cc1,1.3

C7H14O5 (±0.5 kcal/mol)

isomer,enthalpy above the lowest of these (kcal/mol)
O=C(O)CC[C@@H](O)[C@H](O)CCO,0.0
CC(=O)O[C@@H](O)[C@H](O)CCCO,4.0
COC(CO)(CCC(=O)O)OC,17.6
COC(=O)CC(CO)(OC)OC,29.6
COC(COC(C)=O)(OC)OC,29.6
COC(=O)C(CCO)(OC)OC,33.2

C14H26N8O2 (±0.3 kcal/mol)

isomer,enthalpy above the lowest of these (kcal/mol)
NCn1nnc(C[C@@H](N)[C@@H]2CCN(C(=O)NC3CCCC3)CO2)n1,0.0
NCn1nnc(C[C@@H](N)[C@H]2CCN(C(=O)NC3CCCC3)CO2)n1,1.5